Conformers, computed (gas phase, atoms numbered as in the SMILES, hydrogens last, ±0.004 eV):

CC(C)N1CN[C@](C#N)(C(C)(C)C)[C@H]2CCN[C@@H](O)[C@@]21CO:

| conformer | shape | relative energy (eV) |
| --- | --- | --- |
| 1 | C1-C2-N4-C5 83°; N6-C7-C10-C11 39°; N17-C18-O19-H49 52°; C18-C20-C21-O22 60°; C20-C21-O22-H52 -36°; C2 on N4 equatorial; C8 on C7 axial; C10 on C7 equatorial; C15 on C14 equatorial; C18 on C20 equatorial; C21 on C20 axial; C7 on C14 equatorial; O19 on C18 equatorial; C21 on C20 axial; N4 on C20 equatorial; hydrogen bond O22-H···N17 1.93 Å | 0.000 |
| 2 | C1-C2-N4-C5 -47°; N6-C7-C10-C11 -58°; N17-C18-O19-H49 -38°; C18-C20-C21-O22 59°; C20-C21-O22-H52 104°; hydrogen bond N17-H···O22 2.17 Å; hydrogen bond O22-H···N9 2.29 Å | 0.030 |
| 3 | C1-C2-N4-C5 75°; N6-C7-C10-C11 180°; N17-C18-O19-H49 69°; C18-C20-C21-O22 -50°; C20-C21-O22-H52 161°; hydrogen bond O19-H···O22 1.90 Å | 0.053 |
| 4 | C1-C2-N4-C5 92°; N6-C7-C10-C11 157°; N17-C18-O19-H49 -145°; C18-C20-C21-O22 63°; C20-C21-O22-H52 -48°; C2 on N4 equatorial; C8 on C7 axial; C10 on C7 equatorial; C15 on C14 equatorial; C18 on C20 equatorial; C21 on C20 axial; C7 on C14 equatorial; O19 on C18 equatorial; C21 on C20 axial; N4 on C20 equatorial; hydrogen bond O22-H···N17 1.97 Å | 0.093 |
| 5 | C1-C2-N4-C5 77°; N6-C7-C10-C11 -180°; N17-C18-O19-H49 -173°; C18-C20-C21-O22 -54°; C20-C21-O22-H52 54°; hydrogen bond O22-H···O19 2.15 Å | 0.130 |

CC(C)N1CN[C@H](/N=C/[C@H]2CC[C@H](F)c3ncncc32)C1:

| conformer | shape | relative energy (eV) |
| --- | --- | --- |
| 1 | C1-C2-N4-C5 -179°; N6-C7-N8-C9 -8°; N8-C9-C10-C11 119° | 0.000 |
| 2 | C1-C2-N4-C5 -180°; N6-C7-N8-C9 123°; N8-C9-C10-C11 8° | 0.080 |
| 3 | C1-C2-N4-C5 -179°; N6-C7-N8-C9 131°; N8-C9-C10-C11 135° | 0.089 |
| 4 | C1-C2-N4-C5 -59°; N6-C7-N8-C9 121°; N8-C9-C10-C11 -115° | 0.122 |
| 5 | C1-C2-N4-C5 -59°; N6-C7-N8-C9 123°; N8-C9-C10-C11 8° | 0.157 |

CC(C)N1CN[C@H](/N=C/[C@H]2CC[C@@H](F)c3ncncc32)C1:

| conformer | shape | relative energy (eV) |
| --- | --- | --- |
| 1 | C1-C2-N4-C5 180°; N6-C7-N8-C9 123°; N8-C9-C10-C11 -116° | 0.000 |
| 2 | C1-C2-N4-C5 180°; N6-C7-N8-C9 125°; N8-C9-C10-C11 -112° | 0.001 |
| 3 | C1-C2-N4-C5 -59°; N6-C7-N8-C9 127°; N8-C9-C10-C11 124° | 0.007 |
| 4 | C1-C2-N4-C5 61°; N6-C7-N8-C9 115°; N8-C9-C10-C11 -8° | 0.058 |
| 5 | C1-C2-N4-C5 179°; N6-C7-N8-C9 127°; N8-C9-C10-C11 -112° | 0.061 |